**Enthalpies of homolysis of CCC(Br)CO, calculated (gas phase, 298.15 K, ±1.8 kJ/mol)**

| bond | radicals formed | enthalpy of homolysis (kJ/mol) |
| --- | --- | --- |
| C-C | [CH3] (methyl radical) + [CH2]C(Br)CO | 367.5 |
| C-C | [CH2]C (ethyl radical) + OC[CH]Br | 379.7 |
| C-Br | CC[CH]CO + [Br] (bromine atom) | 307.6 |
| C-C | CC[CH]Br + [CH2]O | 366.9 |
| C-O | [CH2]C(Br)CC + [OH] (hydroxyl radical) | 390.9 |
| C-H | [CH2]CC(Br)CO + [H] (hydrogen atom) | 427.3 |
| C-H | C[CH]C(Br)CO + [H] (hydrogen atom) | 400.4 |
| C-H | CC[C](Br)CO + [H] (hydrogen atom) | 413.2 |
| C-H | CCC(Br)[CH]O + [H] (hydrogen atom) | 390.6 |
| O-H | CCC(Br)C[O] + [H] (hydrogen atom) | 444.4 |